Calculated vibrations of CO[C@@H]1CCS[C@H](NC[C@H]2C[C@@H](P(C)C)N2C(N)=O)CC1, C14H28N3O2PS (isolated molecules, harmonic)

Harmonic vibrations (cm^-1): 14, 21, 33, 44, 54, 85, 88, 98, 103, 120, 138, 155, 174, 187, 191, 201, 216, 228, 242, 253, 266, 276, 303, 305, 322, 345, 352, 386, 423, 446, 467, 490, 510, 522, 527, 569, 580, 654, 667, 689, 691, 717, 719, 732, 760, 786, 797, 825, 838, 864, 878, 888, 896, 910, 929, 956, 966, 973, 1000, 1014, 1025, 1033, 1068, 1072, 1094, 1100, 1107, 1132, 1146, 1148, 1161, 1179, 1183, 1187, 1197, 1218, 1227, 1237, 1242, 1266, 1269, 1272, 1294, 1300, 1309, 1316, 1317, 1334, 1338, 1354, 1355, 1364, 1390, 1409, 1415, 1422, 1431, 1458, 1463, 1469, 1476, 1477, 1479, 1482, 1486, 1488, 1492, 1493, 1503, 1513, 1517, 1630, 1750, 2974, 2992, 2998, 3022, 3024, 3026, 3028, 3030, 3032, 3040, 3051, 3057, 3062, 3066, 3072, 3086, 3087, 3092, 3108, 3115, 3117, 3123, 3138, 3141, 3142, 3486, 3544, 3688
Zero-point energy: 11.549 eV
Entropy at 298.15 K (vibrations below 60 cm^-1 counted as 60): 682.0 J/(mol K)
Rotational constants (GHz): 0.619, 0.101, 0.093